## Electron affinities of radicals, calculated (gas phase, 298.15 K, from a machine-learned potential, ±2 kJ/mol)

radical                    anion                       electron affinity (kJ/mol)
COCCC(=C=O)c1ccc([NH])cc1  COCCC(=C=O)c1ccc([NH-])cc1  169.0